# Bond strengths of CC(C)(C)CC(=O)NCC(F)(F)F, calculated (isolated molecules, 298.15 K, from a machine-learned potential, ±0.6 kcal/mol)

bond: radicals formed | bond dissociation enthalpy (kcal/mol)
C-F: CC(C)(C)CC(=O)NC[C](F)F + fluorine atom, [F] | 128.0
N-H: CC(C)(C)CC(=O)[N]CC(F)(F)F + hydrogen atom, [H] | 109.4
C-H: [CH2]C(C)(C)CC(=O)NCC(F)(F)F + hydrogen atom, [H] | 101.8
C-N: CC(C)(C)CC([NH])=O + [CH2]C(F)(F)F | 97.6
C-N: CC(C)(C)C[C]=O + [NH]CC(F)(F)F | 97.2
C-H: CC(C)(C)[CH]C(=O)NCC(F)(F)F + hydrogen atom, [H] | 95.5
C-H: CC(C)(C)CC(=O)N[CH]C(F)(F)F + hydrogen atom, [H] | 94.8
C-C: [CH2]NC(=O)CC(C)(C)C + F[C](F)F | 93.1
C-C: [CH2]C(C)(C)C + O=[C]NCC(F)(F)F | 89.8
C-C: methyl radical, [CH3] + C[C](C)CC(=O)NCC(F)(F)F | 86.7
C-C: tert-butyl radical, C[C](C)C + [CH2]C(=O)NCC(F)(F)F | 83.9